Dissociation curves (computed, gas phase, molecules kept rigid in the shapes that they have in contact, zero with the same shapes far apart, ±0.004 eV)

[SiH4] and O=S=O, Si···S

distance (Å)	energy (eV)
3.68	-0.024
3.88	-0.051
4.08	-0.058
4.28	-0.054
4.48	-0.046
4.78	-0.034
5.08	-0.025
5.58	-0.014
6.08	-0.008
7.08	-0.004
8.08	-0.001
10.08	0.000

FCN=C=S and CN, S···N

distance (Å)	energy (eV)
3.25	-0.209
3.45	-0.260
3.65	-0.272
3.85	-0.265
4.05	-0.247
4.35	-0.214
4.65	-0.179
5.15	-0.125
5.65	-0.082
6.65	-0.033
7.65	-0.015
9.65	-0.004

O[C@@H](S)[C@@H]1CO1 and CC#N, H···N

distance (Å)	energy (eV)
1.57	-0.149
1.77	-0.340
1.97	-0.382
2.17	-0.360
2.37	-0.314
2.67	-0.241
2.97	-0.180
3.47	-0.111
3.97	-0.070
4.97	-0.031
5.97	-0.015
7.97	-0.005

O=[N+]([O-])CCl and Clc1ccccc1, Cl···C

distance (Å)	energy (eV)
3.39	-0.134
3.59	-0.235
3.79	-0.258
3.99	-0.245
4.19	-0.217
4.49	-0.170
4.79	-0.129
5.29	-0.080
5.79	-0.050
6.79	-0.022
7.79	-0.011
9.79	-0.004